Calculated geometry and vibrations (gas phase, Å, at the energy minimum)

C[S@](=O)C/C(O)=C/CC(=O)O, C6H10O4S:

Harmonic vibrations (cm^-1): 22, 48, 61, 79, 132, 196, 212, 271, 280, 304, 336, 362, 415, 485, 500, 568, 639, 649, 684, 695, 710, 726, 792, 848, 884, 894, 956, 988, 999, 1057, 1093, 1161, 1164, 1200, 1251, 1276, 1308, 1349, 1390, 1411, 1440, 1452, 1454, 1462, 1472, 1756, 1810, 3042, 3058, 3066, 3113, 3130, 3146, 3161, 3206, 3471, 3773
Zero-point energy: 102.1 kcal/mol
Entropy at 298.15 K (vibrations below 60 cm^-1 counted as 60): 459.3 J/(mol K)
Rotational constants (GHz): 1.917, 0.517, 0.478

21
C6H10O4S
C -1.37 -0.18 -0.21
O -1.73 2.26 2.52
H -2.96 0.86 0.80
C 0.28 -1.22 -1.76
H -1.18 2.39 3.30
C -1.15 1.27 1.81
H -1.78 -1.16 -0.04
C -1.91 0.99 0.54
H -1.85 1.90 -0.06
H 3.04 -1.31 0.69
S 2.07 -1.31 -1.43
C 2.01 -1.34 0.35
H 1.55 -2.27 0.67
O 2.60 0.03 -1.83
O -0.15 0.71 2.19
H 1.13 1.03 -1.62
H 0.23 -1.11 -2.84
H 1.45 -0.49 0.73
O 0.21 1.16 -1.31
C -0.34 -0.05 -1.06
H -0.17 -2.16 -1.46

C[S@](=O)C/C(O)=C\CC(=O)O, C6H10O4S:

Harmonic vibrations (cm^-1): 36, 80, 107, 124, 167, 196, 200, 247, 278, 307, 332, 398, 420, 438, 453, 505, 565, 636, 690, 730, 753, 837, 857, 871, 889, 917, 963, 977, 988, 1081, 1103, 1143, 1179, 1229, 1260, 1283, 1302, 1338, 1342, 1417, 1426, 1446, 1462, 1473, 1482, 1733, 1824, 3050, 3070, 3074, 3128, 3138, 3142, 3158, 3165, 3432, 3818
Zero-point energy: 102.4 kcal/mol
Entropy at 298.15 K (vibrations below 60 cm^-1 counted as 60): 448.2 J/(mol K)
Rotational constants (GHz): 1.366, 0.697, 0.547

21
C6H10O4S
H -0.59 2.24 -1.46
H 1.52 2.34 1.95
C -0.72 1.36 -0.83
O -0.25 -3.66 0.80
C -0.47 -2.48 0.88
O -0.92 0.79 1.77
H 0.81 -1.71 -1.43
C 0.20 0.27 -1.26
H 1.63 2.69 0.20
C 0.05 -1.04 -1.04
H 1.87 0.09 -2.18
H -1.77 1.06 -0.87
H 1.66 1.00 0.78
S -0.52 1.93 0.89
H -1.77 -0.95 0.10
O 1.27 0.81 -1.93
C -1.07 -1.69 -0.28
C 1.27 1.99 0.95
H -0.43 -0.85 1.88
H -1.59 -2.40 -0.91
O -0.17 -1.79 1.98